# Computed reaction enthalpies from bond strengths (gas phase, 298.15 K, bond dissociation enthalpies in kcal/mol, machine-learned potential, ±0.4 kcal/mol)

CC=NC(=O)CS + [H][H] (hydrogen) → CS (methanethiol) + CC=NC=O; broken C-C in CC=NC(=O)CS 66.0, H-H in [H][H] (hydrogen) 104.1; formed C-H in CS (methanethiol) 94.8, C-H in CC=NC=O 76.6; ΔH 170.1 - 171.4 = -1.3 kcal/mol